Bonds broken and formed (computed, isolated molecules, 298.15 K, bond dissociation enthalpies in kcal/mol, ±0.6 kcal/mol)

CC(=O)Nc1cccc(NC(=O)CC#N)c1 + S -> CC(=O)Nc1cccc(NC(=O)CS)c1 + C#N: ΔH 8.7 kcal/mol
  broken: C-C in CC(=O)Nc1cccc(NC(=O)CC#N)c1 115.4, S-H in S 90.9
  formed: C-S in CC(=O)Nc1cccc(NC(=O)CS)c1 71.3, C-H in C#N 126.3

C=CCCC(C)ON=O + C -> CCC(C)ON=O + C=CC: ΔH 2.8 kcal/mol
  broken: C-C in C=CCCC(C)ON=O 76.5, C-H in C 104.7
  formed: C-C in CCC(C)ON=O 91.0, C-H in C=CC 87.4